Tautomers (calculated, gas phase, 298.15 K, ±0.018 to 0.04 eV)

tautomer A	tautomer B	ΔH (A to B) (eV)	ΔG (A to B) (eV)	B at equilibrium (%)
Cc1[nH]nc(F)c1CN	Cc1n[nH]c(F)c1CN	0.148	0.160	<1
Cc1[nH]ncc1C=NO	CC1=NN=CC1=CNO	1.242	1.249	<1
Cc1[nH]ncc1C=NO	Cc1n[nH]cc1C=NO	-0.043	-0.018	67
Cc1[nH]ncc1C=NO	Cc1n[nH]cc1CN=O	0.789	0.777	<1
Cc1[nH]ncc1C=NO	Cc1[nH]ncc1CN=O	0.802	0.778	<1
Cc1[nH]ncc1CCO	Cc1n[nH]cc1CCO	-0.024	-0.011	60
Cc1[nH]nnc1[N+](=O)[O-]	CC1=NN=NC1[N+](=O)[O-]	1.104	1.086	<1
Cc1[nH]nnc1[N+](=O)[O-]	Cc1nn[nH]c1[N+](=O)[O-]	0.033	0.031	23
Cc1[nH]nnc1[N+](=O)[O-]	CC1=NN=NC1=[N+]([O-])O	0.952	0.963	<1
Cc1[nH]nnc1[N+](=O)[O-]	Cc1n[nH]nc1[N+](=O)[O-]	-0.122	-0.112	99
Cc1c(CN)c(Nc2cccnc2)nc2cc(N)cc(CCO)c12	CC1=C2C(CCO)=CC(=N)C=C2N=C(Nc2cccnc2)C1CN	1.430	1.401	<1
Cc1c(CN)c(Nc2cccnc2)nc2cc(N)cc(CCO)c12	CC1=c2c(cc(N)cc2=CCO)N=C(Nc2cccnc2)C1CN	1.433	1.396	<1
Cc1c(CN)c(Nc2cccnc2)nc2cc(N)cc(CCO)c12	CC1=c2c(cc(N)cc2=CCO)NC(=Nc2cccnc2)C1CN	1.560	1.500	<1
Cc1c(CN)c(Nc2cccnc2)nc2cc(N)cc(CCO)c12	CC1=C2C(CCO)=CC(=N)C=C2NC(=Nc2cccnc2)C1CN	1.469	1.428	<1
Cc1c(CNC(=O)Nc2ccccc2)c(O)cc(F)c1[N+](=O)[O-]	CC1=C(CNC(O)=Nc2ccccc2)C(=O)C=C(F)C1=[N+]([O-])O	1.571	1.566	<1
Cc1c(CNC(=O)Nc2ccccc2)c(O)cc(F)c1[N+](=O)[O-]	Cc1c(CNC(O)=Nc2ccccc2)c(O)cc(F)c1[N+](=O)[O-]	0.529	0.514	<1
Cc1c(CNC(=O)Nc2ccccc2)c(O)cc(F)c1[N+](=O)[O-]	C=C1C(CNC(=O)Nc2ccccc2)=C(O)CC(F)=C1[N+](=O)[O-]	1.022	1.021	<1
Cc1c(CNC(=O)Nc2ccccc2)c(O)cc(F)c1[N+](=O)[O-]	C=C1C(CNC(O)=Nc2ccccc2)=C(O)C=C(F)C1[N+](=O)[O-]	1.549	1.552	<1
Cc1c(CO)ncnc1C(=O)Cc1nnc([N+](=O)[O-])n1C=O	Cc1c(CO)ncnc1C(O)=Cc1nnc([N+](=O)[O-])n1C=O	0.149	0.141	<1
Cc1c(CO)ncnc1C(=O)Cc1nnc([N+](=O)[O-])n1C=O	Cc1c(CO)ncnc1C(=O)C=C1NN=C([N+](=O)[O-])N1C=O	0.292	0.286	<1
Cc1c(CO)ncnc1C(=O)Cc1nnc([N+](=O)[O-])n1C=O	Cc1c(CO)ncnc1C(=O)C=C1N=NC([N+](=O)[O-])N1C=O	0.837	0.793	<1
Cc1c(CO)ncnc1C(=O)Cc1nnc([N+](=O)[O-])n1C=O	Cc1c(CO)ncnc1C(=O)C=C1N=NC(=[N+]([O-])O)N1C=O	1.129	1.148	<1